Calculated reaction enthalpies from bond strengths (gas phase, 298.15 K, bond dissociation enthalpies in kJ/mol, ±2 kJ/mol)

CN(C)CC(=O)CCl + water (O) -> methanol (CO) + CNCC(=O)CCl
Broken: C-N in CN(C)CC(=O)CCl 329.0, O-H in water (O) 496.4
Formed: C-O in methanol (CO) 384.1, N-H in CNCC(=O)CCl 396.9
ΔH = 825.4 - 781.0 = 44.4 kJ/mol